Heats of reaction, computed (gas phase, 298.15 K, ±3 kJ/mol)

reaction                                                                             type                                               ΔH (kJ/mol)
COP(C)(=O)OCN(C)CCl + Cl (hydrogen chloride) -> COP(C)(=O)OCN(C)C + ClCl (chlorine)  reverse of the chlorination of a saturated carbon  118.7
CN(C)CO + COP(C)(=O)O -> COP(C)(=O)OCN(C)C + O (water)                               reverse of the hydrolysis of the phosphate         -15.2
COP(=O)(CCl)OCN(C)C + Cl (hydrogen chloride) -> COP(C)(=O)OCN(C)C + ClCl (chlorine)  reverse of the chlorination of a saturated carbon  95.9
CN(C)COP(C)(=O)O + CO (methanol) -> COP(C)(=O)OCN(C)C + O (water)                    reverse of the hydrolysis of the phosphate         -11.6